Conformers (calculated, isolated molecules, atoms numbered as in the SMILES, hydrogens last, machine-learned potential, ±0.4 kJ/mol)

O[C@@H](Nc1ccccc1)N1CCCC[C@H]2Cc3ccccc3C[C@H]21

conformer,shape,energy above the lowest (kJ/mol)
1,H25-O1-C2-N3 175°; O1-C2-N3-C4 -155°; C2-N3-C4-C5 -23°; O1-C2-N10-C11 76°,0.00
2,H25-O1-C2-N3 -69°; O1-C2-N3-C4 -155°; C2-N3-C4-C5 158°; O1-C2-N10-C11 70°,0.14
3,H25-O1-C2-N3 -31°; O1-C2-N3-C4 -75°; C2-N3-C4-C5 21°; O1-C2-N10-C11 -57°,3.53
4,H25-O1-C2-N3 -169°; O1-C2-N3-C4 -68°; C2-N3-C4-C5 -9°; O1-C2-N10-C11 -67°,5.64
5,H25-O1-C2-N3 -67°; O1-C2-N3-C4 -155°; C2-N3-C4-C5 157°; O1-C2-N10-C11 63°,10.70

CN(Cc1cccs1)C(=O)CF

conformer,shape,energy above the lowest (kJ/mol)
1,C1-N2-C3-C4 76°; N2-C3-C4-C5 -111°; C1-N2-C9-O10 -164°; N2-C9-C11-F12 42°,0.00
2,C1-N2-C3-C4 79°; N2-C3-C4-C5 75°; C1-N2-C9-O10 -165°; N2-C9-C11-F12 44°,1.36
3,C1-N2-C3-C4 74°; N2-C3-C4-C5 -105°; C1-N2-C9-O10 -173°; N2-C9-C11-F12 -59°,3.31
4,C1-N2-C3-C4 77°; N2-C3-C4-C5 78°; C1-N2-C9-O10 -173°; N2-C9-C11-F12 -59°,3.74
5,C1-N2-C3-C4 63°; N2-C3-C4-C5 -113°; C1-N2-C9-O10 2°; N2-C9-C11-F12 -47°,4.13

CCC/C=N/CF

conformer,shape,energy above the lowest (kJ/mol)
1,C1-C2-C3-C4 179°; C2-C3-C4-N5 -2°; C4-N5-C6-F7 -1°,0.00
2,C1-C2-C3-C4 179°; C2-C3-C4-N5 118°; C4-N5-C6-F7 0°,0.79
3,C1-C2-C3-C4 -64°; C2-C3-C4-N5 123°; C4-N5-C6-F7 2°,1.10
4,C1-C2-C3-C4 72°; C2-C3-C4-N5 8°; C4-N5-C6-F7 0°,1.27
5,C1-C2-C3-C4 64°; C2-C3-C4-N5 111°; C4-N5-C6-F7 1°,3.84

CCC/C=N\CF

conformer,shape,energy above the lowest (kJ/mol)
1,C1-C2-C3-C4 180°; C2-C3-C4-N5 -180°; C4-N5-C6-F7 0°,0.00
2,C1-C2-C3-C4 66°; C2-C3-C4-N5 -108°; C4-N5-C6-F7 1°,0.12
3,C1-C2-C3-C4 -67°; C2-C3-C4-N5 114°; C4-N5-C6-F7 -179°,1.73
4,C1-C2-C3-C4 179°; C2-C3-C4-N5 102°; C4-N5-C6-F7 -176°,3.03
5,C1-C2-C3-C4 62°; C2-C3-C4-N5 95°; C4-N5-C6-F7 -179°,5.56

CC(=O)N[C@@]1(NC(=O)[C@@H]2CCNC2)C[C@@H]2CSCC[C@@]2(NO)C1

conformer,shape,energy above the lowest (kJ/mol)
1,C1-C2-N4-C5 166°; C2-N4-C5-N6 -54°; N4-C5-N6-C7 -52°; C5-N6-C7-O8 -9°; N6-C7-C9-C10 64°; C14 on C15 equatorial; N21 on C20 axial; C23 on C20 equatorial; hydrogen bond N6-H···N12 2.06 Å,0.00
2,C1-C2-N4-C5 -170°; C2-N4-C5-N6 60°; N4-C5-N6-C7 59°; C5-N6-C7-O8 8°; N6-C7-C9-C10 -94°; C14 on C15 equatorial; N21 on C20 axial; C23 on C20 equatorial,7.27
3,C1-C2-N4-C5 -170°; C2-N4-C5-N6 -175°; N4-C5-N6-C7 -50°; C5-N6-C7-O8 13°; N6-C7-C9-C10 -155°; C14 on C15 equatorial; N21 on C20 axial; C23 on C20 equatorial; hydrogen bond N4-H···O8 1.97 Å,11.91
4,C1-C2-N4-C5 168°; C2-N4-C5-N6 -178°; N4-C5-N6-C7 58°; C5-N6-C7-O8 -5°; N6-C7-C9-C10 -118°; C14 on C15 equatorial; N21 on C20 axial; C23 on C20 equatorial; hydrogen bond N4-H···O8 2.18 Å; hydrogen bond N6-H···O22 2.21 Å,15.06
5,C1-C2-N4-C5 -178°; C2-N4-C5-N6 -52°; N4-C5-N6-C7 -179°; C5-N6-C7-O8 9°; N6-C7-C9-C10 11°; C14 on C15 equatorial; N21 on C20 axial; C23 on C20 equatorial; hydrogen bond N6-H···O3 2.08 Å; hydrogen bond N21-H···O8 2.01 Å,24.20

CC(=O)N[C@@]1(NC(=O)[C@@H]2CCNC2)C[C@H]2CSCC[C@]2(NO)C1

conformer,shape,energy above the lowest (kJ/mol)
1,C1-C2-N4-C5 175°; C2-N4-C5-N6 137°; N4-C5-N6-C7 53°; C5-N6-C7-O8 -2°; N6-C7-C9-C10 73°; C14 on C15 equatorial; N21 on C20 axial; C23 on C20 equatorial; hydrogen bond N4-H···O8 2.04 Å; hydrogen bond N6-H···N12 2.07 Å; hydrogen bond O22-H···O3 1.81 Å,0.00
2,C1-C2-N4-C5 171°; C2-N4-C5-N6 -59°; N4-C5-N6-C7 -55°; C5-N6-C7-O8 -12°; N6-C7-C9-C10 63°; C14 on C15 equatorial; N21 on C20 axial; C23 on C20 equatorial; hydrogen bond N6-H···N12 2.10 Å,7.13
3,C1-C2-N4-C5 -168°; C2-N4-C5-N6 54°; N4-C5-N6-C7 53°; C5-N6-C7-O8 14°; N6-C7-C9-C10 68°; C14 on C15 equatorial; N21 on C20 axial; C23 on C20 equatorial,22.16
4,C1-C2-N4-C5 -172°; C2-N4-C5-N6 174°; N4-C5-N6-C7 -64°; C5-N6-C7-O8 8°; N6-C7-C9-C10 -160°; C14 on C15 equatorial; N21 on C20 axial; C23 on C20 equatorial; hydrogen bond N21-H···O3 2.16 Å; hydrogen bond O22-H···O3 2.13 Å,25.71
5,C1-C2-N4-C5 -165°; C2-N4-C5-N6 52°; N4-C5-N6-C7 51°; C5-N6-C7-O8 13°; N6-C7-C9-C10 -146°; C14 on C15 equatorial; N21 on C20 axial; C23 on C20 equatorial,28.38